## Bonds broken and formed, calculated (isolated molecules, 298.15 K, bond dissociation enthalpies in kJ/mol, ±2 kJ/mol)

CC(=O)NC1CN(NC(C)=O)CCO1 + [H][H] -> CC=O + CC(=O)NC1CN(N)CCO1
Broken: C-N in CC(=O)NC1CN(NC(C)=O)CCO1 318, H-H in [H][H] 435
Formed: C-H in CC=O 373, N-H in CC(=O)NC1CN(N)CCO1 345
ΔH = 753 - 718 = 35 kJ/mol